Reaction enthalpies from bond strengths, calculated (gas phase, 298.15 K, bond dissociation enthalpies in kJ/mol, from a machine-learned potential, ±2 kJ/mol):

O=CC1CCCC1CO + ClCl -> Cl + O=CC1CCC(Cl)C1CO
Broken: H-C in O=CC1CCCC1CO 412.6, Cl-Cl in ClCl 242.0
Formed: H-Cl in Cl 431.1, C-Cl in O=CC1CCC(Cl)C1CO 352.6
ΔH = 654.6 - 783.7 = -129.1 kJ/mol